Computed positions (Å) and forces (eV/Å, ±0.009), distorted molecules. Atoms in the order of the SMILES, hydrogens last

C=C(COC)CO/C=C/[N+](=O)[O-]

Energy above the relaxed shape: 0.330 eV

atom,x (Å),y (Å),z (Å),Fx (eV/Å),Fy (eV/Å),Fz (eV/Å)
C1,-0.082,-1.991,-0.884,-1.136,0.425,-0.169
C2,0.084,-1.450,0.318,0.093,0.427,0.118
C3,1.434,-1.252,0.947,-0.219,0.114,0.138
O4,1.793,0.127,0.982,-0.258,-0.418,0.365
C5,2.304,0.580,-0.249,-0.629,-0.398,-0.202
C6,-1.047,-0.927,1.162,-0.995,-1.766,0.173
O7,-2.231,-0.602,0.414,0.768,-0.113,0.267
C8,-2.167,0.558,-0.225,-2.230,0.114,-0.712
C9,-1.193,1.444,-0.193,1.791,0.480,0.152
N10,-1.278,2.686,-0.950,-4.578,-3.651,0.319
O11,-0.358,3.382,-0.932,4.331,3.299,-0.035
O12,-2.343,2.902,-1.530,-0.085,0.256,-0.272
H13,0.753,-2.288,-1.474,0.491,-0.326,-0.252
H14,-1.078,-2.043,-1.350,0.578,-0.075,0.311
H15,1.418,-1.610,1.978,0.053,0.179,0.044
H16,2.176,-1.830,0.415,0.355,-0.174,-0.251
H17,1.574,0.461,-1.062,0.221,-0.070,0.102
H18,3.225,0.075,-0.481,0.422,-0.390,-0.266
H19,2.511,1.611,-0.125,0.137,0.999,0.074
H20,-1.409,-1.756,1.811,0.391,0.594,-0.219
H21,-0.747,-0.106,1.790,0.139,0.420,0.144
H22,-3.102,0.771,-0.773,0.750,-0.087,0.288
H23,-0.223,1.308,0.283,-0.391,0.160,-0.116

Bond to hydrogen, length, relaxed length, force on H away from its neighbour:
C1–H13 1.065 1.082 0.616
C1–H14 1.101 1.081 -0.651
C3–H15 1.092 1.091 -0.018
C3–H16 1.081 1.094 0.460
C5–H17 1.099 1.092 -0.215
C5–H18 1.076 1.093 0.602
C5–H19 1.059 1.086 1.008
C6–H20 1.113 1.089 -0.697
C6–H21 1.076 1.091 0.443
C8–H22 1.104 1.080 -0.795
C9–H23 1.089 1.076 -0.419

FCC/C=C/Br

Energy above the relaxed shape: 5.153 eV

atom,x (Å),y (Å),z (Å),Fx (eV/Å),Fy (eV/Å),Fz (eV/Å)
F1,-1.571,-0.882,-1.527,0.716,-4.629,-6.514
C2,-1.604,-0.279,-0.448,7.855,-2.306,6.274
C3,-0.501,0.812,-0.346,3.926,-8.966,-3.314
C4,0.849,-0.136,-0.011,-6.039,-1.154,-9.144
C5,1.532,-0.160,1.014,5.477,1.562,7.409
Br6,3.216,-1.211,1.024,-0.916,0.201,0.211
H7,-2.296,0.270,-0.474,-10.996,7.369,0.149
H8,-1.797,-0.998,0.490,1.332,1.550,-1.748
H9,-0.129,1.520,-0.981,-0.217,1.334,-2.663
H10,-0.540,1.162,0.493,-1.390,4.648,9.287
H11,0.853,-0.980,-0.954,0.830,2.338,2.910
H12,1.593,0.577,1.992,-0.578,-1.947,-2.857

Bond to hydrogen, length, relaxed length, force on H away from its neighbour:
C2–H7 0.884 1.089 13.184
C2–H8 1.198 1.089 -2.514
C3–H9 1.021 1.092 2.502
C3–H10 0.910 1.092 10.411
C4–H11 1.266 1.083 -3.725
C5–H12 1.226 1.081 -3.478

C#CC/C=C\c1cccc(O)c1

Energy above the relaxed shape: 7.367 eV

atom,x (Å),y (Å),z (Å),Fx (eV/Å),Fy (eV/Å),Fz (eV/Å)
C1,-0.119,-1.105,3.762,-1.796,0.781,3.200
C2,0.468,-1.295,2.765,3.232,-0.329,-5.233
C3,1.227,-1.396,1.416,1.724,3.353,3.361
C4,2.072,-0.069,1.009,0.830,-8.096,9.516
C5,1.790,0.643,0.106,-5.262,11.786,-11.526
C6,0.417,0.751,-0.761,2.038,-1.429,-1.840
C7,0.543,1.065,-2.281,-1.054,-1.384,7.105
C8,-0.825,0.831,-2.849,19.688,8.955,-11.487
C9,-1.736,0.396,-2.269,-18.247,-4.837,4.737
C10,-1.969,0.172,-0.898,0.770,-0.789,-0.068
O11,-3.241,-0.256,-0.497,1.511,0.506,3.022
C12,-0.814,0.269,-0.148,0.409,1.156,-2.427
H13,-0.601,-0.833,4.670,-0.040,-0.218,-0.043
H14,0.551,-1.622,0.680,-1.051,-1.053,-1.864
H15,2.141,-1.923,1.524,-0.069,-2.088,0.094
H16,2.931,0.105,1.621,0.419,-0.137,0.308
H17,2.274,1.718,-0.166,-0.156,-2.870,0.826
H18,1.647,1.411,-2.504,-2.864,-0.650,-0.609
H19,-0.453,1.344,-4.007,-2.974,-2.038,2.509
H20,-2.781,0.421,-2.912,2.325,-0.461,1.599
H21,-3.258,-0.298,0.561,0.221,0.154,-3.586
H22,-0.883,0.002,0.840,0.349,-0.313,2.407

Bond to hydrogen, length, relaxed length, force on H away from its neighbour:
C1–H13 1.063 1.062 -0.074
C3–H14 1.025 1.090 2.265
C3–H15 1.061 1.092 0.988
C4–H16 1.069 1.082 0.491
C5–H17 1.210 1.084 -2.798
C7–H18 1.178 1.081 -2.759
C8–H19 1.320 1.081 -3.831
C9–H20 1.227 1.080 -2.827
O11–H21 1.059 0.961 -3.592
C12–H22 1.026 1.083 2.376

COC/C=C/Cc1ccccc1

Energy above the relaxed shape: 2.764 eV

atom,x (Å),y (Å),z (Å),Fx (eV/Å),Fy (eV/Å),Fz (eV/Å)
C1,-1.381,2.799,1.022,-0.012,7.833,0.222
O2,-0.651,3.748,0.048,1.135,-2.207,1.704
C3,0.785,3.203,-0.127,-3.225,1.945,3.908
C4,0.697,1.989,-0.848,-0.803,2.220,-2.682
C5,1.186,0.904,-0.426,2.303,-5.953,0.448
C6,1.318,-0.463,-1.178,-2.002,1.166,-1.981
C7,0.473,-1.557,-0.555,0.436,-0.794,1.922
C8,1.158,-2.593,0.203,-8.728,0.702,-0.594
C9,0.309,-3.541,0.855,-2.005,1.337,-1.797
C10,-1.201,-3.488,0.754,5.864,3.106,-1.004
C11,-1.760,-2.361,0.126,4.175,-2.492,0.875
C12,-0.948,-1.469,-0.515,2.002,1.108,-0.867
H13,-2.358,3.384,1.014,1.091,-1.153,0.781
H14,-1.491,1.977,0.526,-0.606,-5.239,-2.369
H15,-0.870,2.736,1.988,-0.215,0.042,-0.296
H16,1.203,4.068,-0.544,1.135,0.726,-1.040
H17,1.159,3.075,0.940,-0.063,0.031,-1.342
H18,0.266,2.057,-1.819,-0.319,0.006,-0.726
H19,1.623,0.848,0.536,0.400,0.148,1.032
H20,2.355,-0.817,-1.294,-0.355,0.453,0.204
H21,0.877,-0.289,-2.252,1.013,-0.244,1.710
H22,2.125,-2.649,0.160,5.379,-0.468,0.076
H23,0.799,-4.376,1.278,0.070,-0.794,0.736
H24,-1.683,-4.193,1.289,-1.909,-2.094,1.337
H25,-2.741,-2.327,0.088,-4.565,0.628,-0.253
H26,-1.367,-0.621,-1.040,-0.200,-0.010,-0.003

Bond to hydrogen, length, relaxed length, force on H away from its neighbour:
C1–H13 1.139 1.086 -1.534
C1–H14 0.966 1.092 5.741
C1–H15 1.095 1.095 -0.364
C3–H16 1.047 1.089 1.467
C3–H17 1.138 1.096 -1.283
C4–H18 1.065 1.085 0.792
C5–H19 1.058 1.087 1.096
C6–H20 1.102 1.091 -0.501
C6–H21 1.174 1.091 -1.981
C8–H22 0.970 1.084 5.388
C9–H23 1.057 1.081 0.955
C10–H24 1.008 1.081 3.088
C11–H25 0.982 1.081 4.590
C12–H26 1.082 1.083 0.071

COOC(=O)CC(F)(F)F

Energy above the relaxed shape: 1.131 eV

atom,x (Å),y (Å),z (Å),Fx (eV/Å),Fy (eV/Å),Fz (eV/Å)
C1,-0.257,0.229,-2.565,4.846,-0.908,-4.755
O2,-0.394,-1.032,-2.067,-0.341,-1.143,-0.136
O3,-0.711,-0.813,-0.707,-0.382,-0.641,0.447
C4,0.398,-0.839,0.016,0.005,1.275,4.272
O5,1.551,-0.857,-0.241,0.567,-0.478,-1.525
C6,-0.023,-0.645,1.559,-1.968,-2.293,-2.870
C7,0.032,0.705,2.005,-1.179,4.600,-0.756
F8,1.258,1.271,1.848,-0.996,-0.689,0.804
F9,-0.419,0.848,3.272,0.898,-0.105,-0.829
F10,-0.810,1.539,1.227,0.982,-1.207,1.033
H11,-1.034,0.849,-2.447,-3.267,1.877,0.230
H12,0.058,0.030,-3.721,-1.314,0.518,2.482
H13,0.643,0.729,-2.229,0.249,0.006,0.635
H14,0.645,-1.154,2.174,1.149,-1.314,0.710
H15,-1.052,-1.060,1.666,0.750,0.502,0.259

Bond to hydrogen, length, relaxed length, force on H away from its neighbour:
C1–H11 1.001 1.088 3.726
C1–H12 1.215 1.087 -2.788
C1–H13 1.083 1.087 0.407
C6–H14 1.041 1.086 1.799
C6–H15 1.115 1.086 -0.854

CC#C[C@H]1COC(=O)[C@@H]1CCl

Energy above the relaxed shape: 7.898 eV

atom,x (Å),y (Å),z (Å),Fx (eV/Å),Fy (eV/Å),Fz (eV/Å)
C1,0.505,0.508,3.605,10.621,0.625,-6.160
C2,0.044,0.499,2.263,0.358,-1.042,3.013
C3,-0.304,0.249,1.168,-1.845,-1.490,-5.363
C4,-0.748,-0.046,-0.285,3.443,7.056,5.054
C5,-1.081,1.476,-0.953,-3.182,-1.105,5.045
O6,-0.879,1.164,-2.228,-2.686,2.206,-2.516
C7,-0.333,0.024,-2.307,3.831,1.137,-16.385
O8,0.095,-0.240,-3.635,-2.711,-0.003,6.952
C9,0.382,-0.310,-1.225,0.070,-4.007,3.605
C10,0.655,-1.718,-1.326,3.470,-7.857,0.030
Cl11,-0.911,-2.963,-1.602,1.920,2.009,0.508
H12,1.542,-0.218,4.033,-2.971,1.714,-2.123
H13,0.947,1.526,3.717,0.467,-0.362,-0.198
H14,0.064,0.547,4.385,-7.380,-0.508,8.931
H15,-1.661,-0.496,-0.299,-1.898,-2.097,-0.561
H16,-0.513,2.336,-0.641,0.647,-0.063,0.319
H17,-2.183,1.685,-0.634,1.685,-0.209,-1.102
H18,1.298,0.247,-1.115,0.037,0.484,0.346
H19,1.199,-2.182,-0.467,-1.496,0.789,0.592
H20,1.477,-2.334,-1.998,-2.382,2.723,0.013

Bond to hydrogen, length, relaxed length, force on H away from its neighbour:
C1–H12 1.336 1.088 -3.917
C1–H13 1.115 1.087 -0.165
C1–H14 0.897 1.089 11.374
C4–H15 1.018 1.092 2.637
C5–H16 1.077 1.090 0.383
C5–H17 1.166 1.084 -1.931
C9–H18 1.078 1.096 0.317
C10–H19 1.118 1.086 -0.601
C10–H20 1.227 1.085 -2.969

C=C(C)COCCc1ccccc1

Energy above the relaxed shape: 11.593 eV

atom,x (Å),y (Å),z (Å),Fx (eV/Å),Fy (eV/Å),Fz (eV/Å)
C1,-0.569,-1.502,-1.055,9.587,8.780,-14.749
C2,-1.181,-1.846,-0.142,-13.630,-11.049,14.006
C3,-2.239,-3.206,-0.410,-0.200,5.260,2.914
C4,-1.365,-1.733,1.497,12.884,-2.395,-5.306
O5,-0.344,-0.679,1.659,-0.956,1.385,0.344
C6,-1.070,0.565,1.503,5.622,1.243,-4.160
C7,0.124,1.781,1.499,-6.170,-0.512,0.775
C8,0.896,1.692,0.265,4.400,-7.040,15.915
C9,2.017,0.926,0.489,3.785,1.453,-9.288
C10,3.012,0.874,-0.795,-8.485,2.134,3.609
C11,2.466,1.462,-1.923,2.284,2.629,-0.926
C12,1.343,2.381,-1.875,1.580,-3.371,-1.870
C13,0.513,2.133,-0.757,-6.702,11.823,-17.295
H14,0.207,-0.683,-1.000,-0.604,-0.691,0.476
H15,-0.814,-1.465,-2.245,0.373,-1.505,2.912
H16,-3.241,-2.783,-0.223,0.146,-0.347,0.983
H17,-2.045,-4.067,0.145,0.525,-1.052,1.065
H18,-2.395,-3.384,-1.362,0.374,-1.223,-5.032
H19,-2.096,-1.391,2.024,-5.485,0.768,2.498
H20,-0.515,-2.671,1.939,-3.700,2.103,-1.015
H21,-1.626,0.573,2.331,-2.932,1.057,2.725
H22,-1.464,0.769,0.457,-0.504,-0.998,1.414
H23,0.580,1.502,2.404,1.169,0.541,1.000
H24,-0.598,2.694,1.547,1.772,-1.129,0.176
H25,2.485,0.556,1.269,1.067,-1.538,4.306
H26,3.779,0.263,-0.844,3.801,-2.613,0.050
H27,3.271,1.547,-2.728,-1.631,-0.132,0.426
H28,1.143,2.945,-2.855,-0.232,-0.789,2.024
H29,-0.426,2.978,-1.029,1.863,-2.790,2.021

Bond to hydrogen, length, relaxed length, force on H away from its neighbour:
C1–H14 1.130 1.081 -0.893
C1–H15 1.216 1.081 -2.972
C3–H16 1.104 1.092 -0.099
C3–H17 1.043 1.091 1.533
C3–H18 0.981 1.087 5.046
C4–H19 0.964 1.100 5.798
C4–H20 1.341 1.091 -4.151
C6–H21 0.997 1.096 3.905
C6–H22 1.136 1.094 -1.306
C7–H23 1.051 1.090 1.225
C7–H24 1.165 1.091 -1.976
C9–H25 0.982 1.081 4.508
C10–H26 0.982 1.080 4.593
C11–H27 1.142 1.081 -1.460
C12–H28 1.148 1.081 -2.075
C13–H29 1.292 1.083 -3.604

CC[C@H](Cl)Cc1ccncc1

Energy above the relaxed shape: 9.803 eV

atom,x (Å),y (Å),z (Å),Fx (eV/Å),Fy (eV/Å),Fz (eV/Å)
C1,2.495,-0.561,1.581,16.300,-2.437,1.767
C2,1.254,-0.399,1.443,-14.582,1.107,-1.594
C3,0.815,0.988,0.991,-0.132,0.000,1.037
Cl4,1.369,2.149,2.268,-0.482,0.446,0.329
C5,-0.759,1.016,0.798,6.497,7.760,-7.477
C6,-1.037,0.500,-0.613,-5.611,-7.553,10.271
C7,-0.814,0.668,-1.879,3.254,3.981,-5.712
C8,-1.218,-0.156,-2.894,-1.322,-1.329,2.177
N9,-2.056,-1.323,-2.528,6.629,10.261,-33.034
C10,-2.158,-1.581,-1.523,-4.961,-5.536,33.552
C11,-1.835,-0.699,-0.239,3.239,2.113,-10.969
H12,2.891,-1.633,2.080,-1.072,2.623,-1.702
H13,3.142,-0.302,0.582,-1.252,-0.918,2.258
H14,2.893,0.206,2.371,-0.402,-1.321,-1.398
H15,0.582,-0.999,0.754,1.516,-0.239,0.196
H16,0.728,-0.603,2.391,-0.107,0.339,0.017
H17,1.469,1.380,0.172,-1.242,-0.732,-0.044
H18,-0.802,2.177,0.441,-0.386,-1.655,1.807
H19,-1.309,0.916,1.617,-2.507,-1.290,2.948
H20,-0.184,1.621,-2.155,-1.097,-1.844,0.163
H21,-0.857,0.055,-3.869,-0.439,-0.402,-0.839
H22,-2.846,-2.347,-1.268,-0.528,-1.614,0.706
H23,-2.088,-1.069,0.611,-1.314,-1.756,5.544

Bond to hydrogen, length, relaxed length, force on H away from its neighbour:
C1–H12 1.247 1.087 -3.276
C1–H13 1.218 1.091 -2.712
C1–H14 1.171 1.088 -1.945
C2–H15 1.134 1.093 -0.891
C2–H16 1.103 1.094 0.003
C3–H17 1.119 1.089 -0.950
C5–H18 1.215 1.090 -2.098
C5–H19 0.992 1.091 3.956
C7–H20 1.175 1.082 -2.122
C8–H21 1.061 1.082 0.542
C10–H22 1.061 1.084 1.678
C11–H23 0.961 1.082 5.926